## Acidities of COCP(C)C1SCCC1(NN)OC[Si](C)(C)C (computed, gas phase, 298.15 K, ±3 kJ/mol)

ion formed: atom; deprotonation enthalpy (kJ/mol)
COCP(C)C1SCCC1([N-]N)OC[Si](C)(C)C: N; 1538
COCP(C)C1SCCC1(N[NH-])OC[Si](C)(C)C: N; 1596